Computed positions (Å) and forces (kcal/mol/Å, ±0.2), distorted molecules. Atoms in the order of the SMILES, hydrogens last

**CN(C)C[C@@H](C=O)CC=O**

Energy above the relaxed shape: 119.1 kcal/mol

C1: at (1.871, 0.251, -1.980); force (-62.4, 45.6, -48.4)
N2: at (0.647, 0.478, -1.124); force (106.9, -65.4, 10.8)
C3: at (-0.435, 0.740, -1.914); force (14.7, 210.3, 73.1)
C4: at (0.466, -0.787, -0.383); force (-69.3, 69.1, -15.2)
C5: at (-0.612, -0.523, 0.646); force (-2.4, 11.9, 81.7)
C6: at (-0.929, -1.822, 1.447); force (-151.8, 110.4, -421.5)
O7: at (-0.518, -2.213, 2.344); force (158.0, -131.4, 370.6)
C8: at (-0.048, 0.406, 1.731); force (-64.0, 64.2, -5.6)
C9: at (-1.402, 0.951, 2.748); force (481.1, 59.9, 34.4)
O10: at (-2.415, 0.703, 2.587); force (-411.7, -91.0, -61.9)
H11: at (2.759, 0.139, -1.516); force (56.9, -20.3, 59.1)
H12: at (1.852, -0.523, -2.785); force (-15.6, 7.2, 12.5)
H13: at (2.050, 1.227, -2.449); force (-7.2, -5.3, -11.0)
H14: at (-1.188, 1.162, -1.224); force (-9.4, -14.0, -18.0)
H15: at (-0.103, 1.704, -2.463); force (-17.6, -26.2, 9.8)
H16: at (-0.761, 0.195, -2.618); force (-54.8, -117.2, -109.2)
H17: at (1.362, -0.952, 0.063); force (56.3, -26.2, 33.4)
H18: at (0.185, -1.466, -1.118); force (-8.4, -48.4, -21.9)
H19: at (-1.594, -0.084, 0.338); force (21.6, -16.2, -8.8)
H20: at (-1.467, -2.509, 0.695); force (-11.6, 2.4, 12.5)
H21: at (0.736, -0.057, 2.333); force (-1.7, 9.4, -0.6)
H22: at (0.190, 1.431, 1.262); force (9.1, -36.7, 18.7)
H23: at (-0.892, 1.538, 3.552); force (-16.6, 7.8, 5.5)

**NC(=O)C(=O)CCC(=O)C(F)F**

Energy above the relaxed shape: 16.5 kcal/mol

N1: at (-2.558, -2.495, -0.446); force (0.0, 0.6, -0.3)
C2: at (-1.577, -2.177, 0.417); force (-0.7, -0.3, -0.7)
O3: at (-1.132, -2.896, 1.290); force (0.4, -0.3, 0.5)
C4: at (-1.038, -0.756, 0.213); force (1.3, 0.4, 1.0)
O5: at (-1.546, -0.023, -0.606); force (-0.6, 0.3, -0.4)
C6: at (0.105, -0.357, 1.102); force (-0.9, 0.0, -0.2)
C7: at (0.665, 0.997, 0.726); force (-1.0, -0.1, 0.0)
C8: at (1.361, 0.963, -0.608); force (12.4, -9.1, -0.3)
O9: at (1.517, -0.032, -1.272); force (-2.7, -5.0, 0.0)
C10: at (1.934, 2.286, -1.116); force (130.7, -143.4, -12.0)
F11: at (2.915, 2.688, -0.267); force (21.5, -2.2, 12.0)
F12: at (1.091, 3.125, -1.109); force (-171.0, 170.1, 1.3)
H13: at (-2.850, -1.815, -1.124); force (0.1, -0.2, 0.2)
H14: at (-2.983, -3.401, -0.401); force (0.0, -0.1, 0.0)
H15: at (0.860, -1.143, 1.050); force (0.0, 0.5, -0.1)
H16: at (-0.260, -0.367, 2.131); force (0.0, 0.1, -0.2)
H17: at (-0.119, 1.754, 0.671); force (-0.7, -0.2, 0.9)
H18: at (1.387, 1.348, 1.466); force (0.0, -0.2, -0.3)
H19: at (2.343, 2.187, -2.118); force (11.2, -10.7, -1.6)

**CC(C)c1ccc(OO)o1**

Energy above the relaxed shape: 211.3 kcal/mol

C1: at (-0.859, 1.272, -2.179); force (104.2, -49.3, 101.4)
C2: at (-1.005, 0.144, -0.984); force (-31.6, 23.0, -117.5)
C3: at (-0.822, -1.180, -1.730); force (-147.1, -31.0, 54.4)
C4: at (-0.016, 0.148, -0.016); force (185.0, 45.1, 125.3)
C5: at (1.308, 1.075, 0.126); force (-230.5, -398.4, 304.3)
C6: at (1.878, 0.590, 1.432); force (-57.4, -67.4, 26.6)
C7: at (1.023, -0.597, 2.059); force (33.3, 390.5, -523.2)
O8: at (1.033, -1.248, 2.905); force (80.9, -348.7, 348.3)
O9: at (0.208, -0.777, 3.994); force (-84.3, 32.2, 99.8)
O10: at (0.052, -0.881, 1.060); force (-36.6, 73.5, -69.7)
H11: at (0.241, 1.207, -2.386); force (-24.4, -26.1, -51.5)
H12: at (-1.717, 1.312, -2.756); force (-19.1, 5.5, -34.5)
H13: at (-0.533, 2.056, -1.583); force (-32.8, 70.0, 26.2)
H14: at (-1.985, 0.498, -0.630); force (-2.7, -33.7, 7.3)
H15: at (-1.094, -1.925, -0.964); force (22.5, -8.3, -4.0)
H16: at (0.019, -1.441, -2.244); force (56.3, 2.3, -23.9)
H17: at (-1.739, -1.365, -2.338); force (18.3, 11.2, -10.2)
H18: at (1.693, 1.692, -0.309); force (158.2, 285.2, -214.3)
H19: at (2.741, 0.728, 2.142); force (-14.3, 19.0, -37.2)
H20: at (-0.637, -1.289, 3.955); force (22.3, 5.4, -7.9)